**Isomers, computed (isolated molecules, 298.15 K)**

C13H10F3NO (±1.2 kJ/mol):

isomer: ΔH relative to the lowest isomer listed (kJ/mol)
C=C[C@@H](O/C=C/C(F)(F)F)c1ccc(C#N)cc1: 0.0
C=C[C@@H](O/C=C\C(F)(F)F)c1ccc(C#N)cc1: 9.5

C7H13FO2S (±0.9 kJ/mol):

CCO[C@@H]1CSCC[C@@]1(O)F: 0.0
CCO[C@@H]1CSCC[C@]1(O)F: 3.4

C12H15N3OS (±1.1 kJ/mol):

C(#C[C@@H]1CCS[C@@H]2CCCC[C@@H]12)c1nnon1: 0.0
C(#C[C@@H]1CCS[C@H]2CCCC[C@@H]12)c1nnon1: 6.5
C(#C[C@@H]1CCS[C@@H]2CCCC[C@H]12)c1nnon1: 7.1
C(#C[C@@H]1CCS[C@H]2CCCC[C@H]12)c1nnon1: 25.2

C15H26N2O2 (±1.2 kJ/mol):

CCN(C)[C@@]12CCC[C@@H]1[C@@H]2O[C@]1(C(C)=O)C[C@H]1CN: 0.0
CCN(C)[C@@]12CCC[C@@H]1[C@H]2O[C@@]1(C(C)=O)C[C@H]1CN: 0.7
CCN(C)[C@@]12CCC[C@@H]1[C@H]2O[C@@]1(C(C)=O)C[C@@H]1CN: 2.6

C14H21N2OP (±1.2 kJ/mol):

CP(C)[C@@](C)(C(=O)c1ccccn1)[C@H]1CCNC1: 0.0
CP(C)[C@@](C)(C(=O)c1ccccn1)[C@@H]1CCNC1: 0.9

C17H23N3S (±4 kJ/mol):

C[C@@H](c1ccc2cn[nH]c2c1)N1CC[C@H]2CCCS[C@@H]2C1: 0.0
C#CN(Cc1cnccc1N)[C@@]12CCCCC[C@@H]1SCC2: 160.6
CC(C)[C@@H]1C[C@H]1/N=N/[C@@H]1CSCc2c1ccc1c2CCN1: 161.6
C=CCC(C)(C)CC(C)(C)c1c(C=C)sc2ncnnc12: 194.0

C10H15NO (±2 kJ/mol):

C=C[C@@H](CC#N)OC/C=C/CC: 0.0
C=C[C@@H](C#N)OC/C=C/C(C)C: 10.4
C#CC[C@@H](C=C)OC/C=C/CN: 167.0
C#C/C=C/CO[C@@H](C=C)N(C)C: 187.2

C11H9ClO4 (±1.1 kJ/mol):

O=C(/C=C(\O)C(=O)O)Cc1ccc(Cl)cc1: 0.0
O=C(/C=C(/O)C(=O)O)Cc1ccc(Cl)cc1: 2.9